Computed geometry and vibrations (isolated molecules, Å, at the energy minimum):

**NCc1ccccc1NCc1cccc(/N=C\c2nnsn2)c1Br, C16H15BrN6S**

39
NCc1ccccc1NCc1cccc(/N=C\c2nnsn2)c1Br C16H15BrN6S
S -0.599 -6.631 -1.056
H 3.648 1.841 -2.356
H 0.190 5.505 1.704
C -0.721 0.012 -0.890
N -1.158 -4.291 -1.241
H -1.044 3.563 2.637
C -2.448 -2.007 -0.054
H 1.591 -1.444 0.742
C 0.490 4.496 1.463
C -0.360 -0.774 0.201
H 2.176 2.535 -2.340
H 0.795 -0.528 1.988
C 0.966 -0.566 0.912
C 3.185 2.751 -0.571
C 0.182 2.108 1.664
H -3.954 -4.889 0.617
H -2.201 0.437 -2.381
H -3.754 -1.336 -1.601
N -0.272 -5.124 -1.673
C -2.800 -1.178 -1.118
H 2.126 5.099 0.209
H 2.142 0.547 -0.405
C -0.196 3.408 1.984
N -1.912 -6.208 -0.225
N 2.828 1.996 -1.784
H -0.386 1.280 2.063
Br -0.749 -2.905 2.051
C 1.273 1.873 0.823
N 1.718 0.594 0.513
C -3.201 -4.215 0.223
C 1.981 2.975 0.297
C -1.930 -0.189 -1.543
H 3.915 2.148 -0.025
C -2.069 -4.909 -0.422
C 1.573 4.263 0.619
H 3.649 3.717 -0.787
H -0.050 0.795 -1.215
N -3.384 -2.968 0.377
C -1.237 -1.782 0.602

Vibrational wavenumbers, cm⁻¹: 14, 15, 30, 33, 42, 53, 90, 107, 123, 132, 149, 185, 199, 207, 233, 241, 282, 310, 315, 335, 348, 373, 414, 460, 470, 495, 507, 526, 539, 545, 567, 584, 592, 606, 619, 675, 702, 710, 740, 744, 757, 762, 775, 790, 814, 832, 847, 858, 877, 882, 909, 927, 948, 956, 985, 988, 1001, 1008, 1014, 1042, 1044, 1076, 1113, 1122, 1164, 1171, 1180, 1185, 1216, 1226, 1246, 1263, 1276, 1290, 1299, 1304, 1347, 1350, 1361, 1377, 1389, 1422, 1452, 1465, 1479, 1494, 1498, 1506, 1514, 1566, 1622, 1628, 1638, 1651, 1659, 1710, 3012, 3047, 3058, 3086, 3150, 3166, 3183, 3188, 3201, 3201, 3209, 3210, 3496, 3512, 3585
Zero-point energy: 185.7 kcal/mol
Entropy at 298.15 K (vibrations below 60 cm^-1 counted as 60): 640.3 J/(mol K)
Rotational constants (GHz): 0.397, 0.096, 0.091

**O/N=C(\COC(F)(F)F)c1cccs1, C7H6F3NO2S**

20
O/N=C(\COC(F)(F)F)c1cccs1 C7H6F3NO2S
H -0.072 1.044 1.437
C 0.009 -2.222 1.915
F 0.585 -1.390 2.796
H 1.519 -0.568 0.703
O 1.021 -1.805 -2.549
F 0.843 -3.255 1.768
C -0.371 1.553 0.533
C -1.285 3.238 -0.757
H -1.195 3.417 1.393
C -0.985 2.832 0.512
C 0.376 -0.264 -1.070
F -1.118 -2.662 2.439
S -0.829 2.082 -1.932
O -0.273 -1.615 0.756
C -0.216 1.020 -0.723
H -1.753 4.158 -1.063
N 0.445 -0.559 -2.318
C 0.882 -1.146 0.034
H 1.429 -1.991 -0.368
H 0.986 -1.868 -3.506

Vibrational wavenumbers, cm⁻¹: 18, 27, 41, 94, 117, 145, 166, 209, 292, 316, 388, 410, 438, 440, 456, 495, 564, 590, 624, 646, 658, 705, 718, 742, 766, 848, 872, 898, 920, 957, 1027, 1058, 1085, 1088, 1107, 1187, 1264, 1268, 1276, 1317, 1331, 1378, 1420, 1434, 1485, 1522, 1574, 1673, 3077, 3170, 3217, 3230, 3254, 3842
Zero-point energy: 82.7 kcal/mol
Entropy at 298.15 K (vibrations below 60 cm^-1 counted as 60): 478.4 J/(mol K)
Rotational constants (GHz): 0.955, 0.371, 0.286

**C#C[C@@H]1CCC[C@H](N(C)C)O1, C9H15NO**

26
C#C[C@@H]1CCC[C@H](N(C)C)O1 C9H15NO
N -1.206 1.083 -1.172
H 0.259 0.942 -2.672
H 3.091 0.882 3.882
H -1.609 -0.325 0.248
H -1.186 2.630 0.296
H -1.042 -1.530 -1.839
C -0.756 -0.007 -0.367
H 2.094 -1.527 0.315
H 1.390 -2.546 1.572
C 2.383 0.481 3.201
H 0.557 -3.164 -0.745
H 0.622 2.151 -1.424
C 1.574 0.038 2.425
O 0.276 0.444 0.530
H -2.657 1.642 0.222
H -2.334 2.829 -1.044
H -0.646 2.448 -2.628
H 0.610 -0.908 -1.751
H -0.739 -2.678 0.333
H -0.295 -0.816 2.051
C 0.147 -2.317 -0.197
C -0.178 1.685 -2.009
C 0.612 -0.544 1.491
C 1.161 -1.796 0.814
C -1.873 2.103 -0.375
C -0.257 -1.202 -1.158

Vibrational wavenumbers, cm⁻¹: 64, 104, 116, 130, 197, 220, 242, 259, 295, 335, 363, 415, 426, 483, 502, 538, 545, 628, 640, 670, 843, 854, 877, 919, 929, 969, 1038, 1047, 1073, 1088, 1115, 1119, 1125, 1154, 1181, 1196, 1219, 1259, 1291, 1328, 1332, 1340, 1365, 1379, 1392, 1400, 1434, 1444, 1475, 1481, 1489, 1492, 1504, 1508, 1513, 1528, 2180, 2961, 2970, 2998, 3001, 3025, 3048, 3054, 3082, 3089, 3094, 3102, 3110, 3120, 3138, 3466
Zero-point energy: 143.4 kcal/mol
Entropy at 298.15 K (vibrations below 60 cm^-1 counted as 60): 434.3 J/(mol K)
Rotational constants (GHz): 1.589, 0.817, 0.618

**CN(C(F)F)[C@@H]1C[C@H]2CCOCC[C@H]2C1, C11H19F2NO**

34
CN(C(F)F)[C@@H]1C[C@H]2CCOCC[C@H]2C1 C11H19F2NO
H -1.738 -0.867 -1.372
C 0.915 -0.788 -0.893
H 2.158 -0.887 3.581
C -1.037 -0.385 3.228
H 0.590 -2.286 0.632
H 1.518 0.482 1.493
F -1.122 1.669 -4.366
C 0.520 -1.201 0.536
C -1.309 0.164 1.833
C -1.341 -0.127 -0.673
C 1.240 -1.005 3.007
C -0.010 0.378 -1.222
H -1.652 0.144 3.954
H 0.942 -2.061 3.059
H -1.304 -1.450 3.270
H -0.788 1.119 1.728
H 0.707 -1.588 -1.608
H 2.490 -0.961 1.291
H 0.306 1.261 -0.647
C -1.056 1.562 -3.018
H 1.688 1.954 -2.545
F -0.863 2.853 -2.565
H -1.584 -1.674 0.818
H -2.018 1.234 -2.641
H -2.377 0.386 1.771
C -0.977 -0.777 0.676
C 1.489 -0.609 1.558
H 1.198 1.441 -4.172
C 1.286 1.126 -3.137
N -0.022 0.690 -2.650
H 1.974 -0.540 -0.963
O 0.289 -0.205 3.676
H -2.089 0.656 -0.544
H 1.977 0.289 -3.092

Vibrational wavenumbers, cm⁻¹: 18, 46, 59, 91, 132, 180, 205, 222, 226, 252, 299, 317, 335, 380, 389, 414, 448, 470, 520, 549, 566, 602, 714, 716, 751, 817, 856, 896, 908, 935, 942, 944, 1003, 1020, 1025, 1026, 1051, 1056, 1083, 1094, 1098, 1118, 1149, 1161, 1183, 1189, 1192, 1216, 1238, 1254, 1258, 1282, 1294, 1307, 1322, 1328, 1332, 1355, 1359, 1373, 1374, 1383, 1394, 1402, 1405, 1409, 1428, 1439, 1472, 1473, 1488, 1494, 1497, 1506, 1510, 1514, 1522, 2954, 2971, 2973, 3010, 3022, 3026, 3028, 3036, 3042, 3052, 3071, 3079, 3093, 3096, 3098, 3102, 3121, 3162, 3164
Zero-point energy: 187.8 kcal/mol
Entropy at 298.15 K (vibrations below 60 cm^-1 counted as 60): 495.4 J/(mol K)
Rotational constants (GHz): 1.363, 0.288, 0.266